## Acidities of CCCSCC(C)=O (computed, isolated molecules, 298.15 K, from a machine-learned potential, ±0.5 kcal/mol)

ion formed	atom	deprotonation enthalpy (kcal/mol)
CCCS[CH-]C(C)=O	C	356.2
[CH2-]C(=O)CSCCC	C	361.8